# Bond lengths and angles, calculated (gas phase, atoms numbered as in the SMILES, hydrogens last)

## CN(C)c1cnnc2c1CC[C@H](CC(=O)O)C2

bond: length (Å)
C1-N2: 1.452
N2-C3: 1.458
N2-C4: 1.403
C4:C5: 1.400
C5:N6: 1.329
N6:N7: 1.324
N7:C8: 1.338
C8:C9: 1.398
C9-C10: 1.505
C10-C11: 1.522
C11-C12: 1.524
C12-C13: 1.519
C13-C14: 1.503
C14=O15: 1.204
C14-O16: 1.349
C12-C17: 1.523
C9:C4: 1.398
C17-C8: 1.507

angle: value (degrees)
C1-N2-C3: 110.7
C1-N2-C4: 116.1
C3-N2-C4: 115.3
N2-C4-C5: 122.2
N2-C4-C9: 121.4
C5-C4-C9: 116.3
C4-C5-N6: 124.3
C5-N6-N7: 119.5
N6-N7-C8: 119.5
N7-C8-C9: 124.0
N7-C8-C17: 113.9
C9-C8-C17: 122.0
C8-C9-C10: 120.9
C8-C9-C4: 116.3

## CN(C)c1cnncc1CCn1nccc1/C(CN)=N\O

bond: length (Å)
C1-N2: 1.454
N2-C3: 1.447
N2-C4: 1.376
C4:C5: 1.413
C5:N6: 1.322
N6:N7: 1.337
N7:C8: 1.327
C8:C9: 1.397
C9-C10: 1.505
C10-C11: 1.533
C11-N12: 1.451
N12:N13: 1.342
N13:C14: 1.332
C14:C15: 1.400
C15:C16: 1.385
C16-C17: 1.468
C17-C18: 1.514
C18-N19: 1.464
C17=N20: 1.283
N20-O21: 1.395
C9:C4: 1.398
C16:N12: 1.364

angle: value (degrees)
C1-N2-C3: 114.4
C1-N2-C4: 120.5
C3-N2-C4: 119.2
N2-C4-C5: 120.9
N2-C4-C9: 124.0
C5-C4-C9: 115.1
C4-C5-N6: 125.4
C5-N6-N7: 119.5
N6-N7-C8: 117.7
N7-C8-C9: 126.5
C8-C9-C10: 117.8
C8-C9-C4: 115.8
C10-C9-C4: 125.9
C9-C10-C11: 110.9

## CN(C)c1cnncc1F

bond: length (Å)
C1-N2: 1.459
N2-C3: 1.451
N2-C4: 1.384
C4:C5: 1.409
C5:N6: 1.329
N6:N7: 1.328
N7:C8: 1.332
C8:C9: 1.380
C9-F10: 1.340
C9:C4: 1.389

angle: value (degrees)
C1-N2-C3: 112.2
C1-N2-C4: 117.5
C3-N2-C4: 116.6
N2-C4-C5: 123.6
N2-C4-C9: 123.9
C5-C4-C9: 112.5
C4-C5-N6: 125.6
C5-N6-N7: 120.1
N6-N7-C8: 118.2
N7-C8-C9: 123.5
C8-C9-F10: 118.4
C8-C9-C4: 120.2
F10-C9-C4: 121.4

## CN(C)c1cnncc1NC(=O)NC1CCCCCC1

bond: length (Å)
C1-N2: 1.465
N2-C3: 1.455
N2-C4: 1.419
C4:C5: 1.391
C5:N6: 1.333
N6:N7: 1.328
N7:C8: 1.332
C8:C9: 1.400
C9-N10: 1.387
N10-C11: 1.389
C11=O12: 1.215
C11-N13: 1.364
N13-C14: 1.459
C14-C15: 1.526
C15-C16: 1.525
C16-C17: 1.528
C17-C18: 1.529
C18-C19: 1.531
C19-C20: 1.529
C9:C4: 1.396
C20-C14: 1.533

angle: value (degrees)
C1-N2-C3: 110.6
C1-N2-C4: 111.9
C3-N2-C4: 114.8
N2-C4-C5: 124.6
N2-C4-C9: 118.9
C5-C4-C9: 116.5
C4-C5-N6: 124.4
C5-N6-N7: 118.8
N6-N7-C8: 120.4
N7-C8-C9: 123.2
C8-C9-N10: 126.1
C8-C9-C4: 116.7
N10-C9-C4: 117.3
C9-N10-C11: 126.5

## CN(C)c1cnncc1S(=O)(=O)Nc1ccnnc1

bond: length (Å)
C1-N2: 1.460
N2-C3: 1.471
N2-C4: 1.406
C4:C5: 1.405
C5:N6: 1.328
N6:N7: 1.330
N7:C8: 1.329
C8:C9: 1.395
C9-S10: 1.771
S10=O11: 1.422
S10=O12: 1.422
S10-N13: 1.648
N13-C14: 1.408
C14:C15: 1.380
C15:C16: 1.393
C16:N17: 1.330
N17:N18: 1.333
N18:C19: 1.325
C9:C4: 1.393
C19:C14: 1.399

angle: value (degrees)
C1-N2-C3: 110.3
C1-N2-C4: 114.8
C3-N2-C4: 113.4
N2-C4-C5: 122.8
N2-C4-C9: 122.7
C5-C4-C9: 114.4
C4-C5-N6: 124.8
C5-N6-N7: 120.0
N6-N7-C8: 118.6
N7-C8-C9: 124.0
C8-C9-S10: 117.8
C8-C9-C4: 118.0
S10-C9-C4: 123.8
C9-S10-O11: 110.7